Distorted molecules: calculated positions (Å) and forces (kcal/mol/Å, ±0.2); atoms in the order of the SMILES, hydrogens last

## COC(=O)C=C=CCCl

Energy above the relaxed shape: 127.2 kcal/mol

| atom | x (Å) | y (Å) | z (Å) | Fx (kcal/mol/Å) | Fy (kcal/mol/Å) | Fz (kcal/mol/Å) |
| --- | --- | --- | --- | --- | --- | --- |
| C1 | 0.473 | -2.258 | 1.846 | 46.7 | -132.6 | -148.3 |
| O2 | 0.144 | -1.278 | 0.905 | -70.5 | 5.0 | 2.2 |
| C3 | -1.374 | -0.903 | 1.028 | 158.8 | 13.3 | -96.1 |
| O4 | -2.153 | -1.387 | 1.729 | -28.0 | -7.5 | 24.9 |
| C5 | -1.388 | 0.095 | -0.183 | -413.7 | -194.1 | 392.1 |
| C6 | -0.738 | 0.556 | -0.949 | 395.4 | 222.0 | -425.1 |
| C7 | 0.265 | 1.056 | -1.899 | -98.1 | 2.5 | 189.7 |
| C8 | 1.027 | 2.257 | -1.425 | 39.7 | -32.1 | -50.2 |
| Cl9 | 0.713 | 3.530 | -2.637 | -10.3 | 22.3 | 3.9 |
| H10 | 0.191 | -1.898 | 2.645 | -45.0 | 76.0 | 198.6 |
| H11 | 1.619 | -2.490 | 1.842 | -55.1 | 6.1 | -6.0 |
| H12 | -0.274 | -3.240 | 1.805 | 52.1 | 44.7 | -12.8 |
| H13 | -2.569 | 0.373 | -0.050 | 49.6 | 1.2 | -21.3 |
| H14 | 0.409 | 0.653 | -2.797 | 9.7 | -36.6 | -78.1 |
| H15 | 2.129 | 2.126 | -1.647 | -26.7 | -5.3 | 21.1 |
| H16 | 0.838 | 2.475 | -0.395 | -4.6 | 14.9 | 5.6 |

## O=C[C@H](/C=C/[N+](=O)[O-])C(F)(F)F

Energy above the relaxed shape: 17.1 kcal/mol

| atom | x (Å) | y (Å) | z (Å) | Fx (kcal/mol/Å) | Fy (kcal/mol/Å) | Fz (kcal/mol/Å) |
| --- | --- | --- | --- | --- | --- | --- |
| O1 | -0.873 | -2.353 | 0.754 | -1.3 | -1.3 | 0.1 |
| C2 | 0.120 | -2.111 | 0.121 | 0.6 | 2.3 | 2.8 |
| C3 | 0.571 | -0.682 | -0.176 | -5.8 | -14.4 | 7.2 |
| C4 | -0.483 | 0.307 | 0.203 | 0.0 | -1.5 | -1.0 |
| C5 | -0.249 | 1.289 | 1.060 | -0.4 | 0.8 | -0.1 |
| N6 | -1.307 | 2.228 | 1.415 | -0.3 | 0.3 | 0.2 |
| O7 | -2.399 | 2.115 | 0.883 | 0.5 | 0.2 | 0.3 |
| O8 | -1.001 | 3.077 | 2.243 | -0.1 | -0.3 | -0.4 |
| C9 | 0.946 | -0.561 | -1.643 | -69.0 | -177.6 | 55.3 |
| F10 | 1.907 | -1.438 | -1.956 | 8.9 | -25.4 | -1.5 |
| F11 | -0.101 | -0.811 | -2.432 | -19.7 | -16.8 | -8.4 |
| F12 | 1.343 | 0.509 | -1.900 | 86.0 | 233.5 | -54.2 |
| H13 | 0.773 | -2.909 | -0.264 | -0.2 | 0.4 | -0.4 |
| H14 | 1.494 | -0.509 | 0.383 | 0.1 | -0.1 | -0.6 |
| H15 | -1.470 | 0.202 | -0.227 | 0.5 | 0.1 | 0.3 |
| H16 | 0.675 | 1.502 | 1.571 | 0.3 | -0.1 | 0.3 |

## CS[C@H]1CCC[C@@H](C(=O)N=[N+]=[N-])C1

Energy above the relaxed shape: 27.4 kcal/mol

| atom | x (Å) | y (Å) | z (Å) | Fx (kcal/mol/Å) | Fy (kcal/mol/Å) | Fz (kcal/mol/Å) |
| --- | --- | --- | --- | --- | --- | --- |
| C1 | -0.783 | 2.975 | -1.869 | 11.9 | -64.9 | -84.7 |
| S2 | -0.890 | 1.225 | -2.549 | 0.4 | 19.2 | -2.9 |
| C3 | -0.901 | 0.280 | -1.033 | 7.8 | 11.4 | 44.1 |
| C4 | -1.287 | -1.176 | -1.279 | -39.0 | 29.5 | -26.4 |
| C5 | -1.345 | -1.962 | -0.006 | -37.8 | -33.5 | 7.6 |
| C6 | -0.044 | -1.934 | 0.722 | 38.8 | -1.4 | -24.3 |
| C7 | 0.338 | -0.511 | 1.040 | 22.9 | 16.9 | -7.4 |
| C8 | 1.672 | -0.423 | 1.703 | 70.1 | -60.7 | 40.4 |
| O9 | 2.515 | -1.383 | 1.822 | -74.7 | 95.0 | -12.5 |
| N10 | 1.913 | 0.925 | 2.304 | -85.4 | -46.7 | -61.0 |
| N11 | 2.951 | 0.984 | 2.877 | 116.6 | 19.5 | 59.0 |
| N12 | 3.940 | 1.163 | 3.422 | -31.5 | -9.3 | -14.8 |
| C13 | 0.447 | 0.354 | -0.217 | -32.6 | 5.3 | -38.6 |
| H14 | -0.760 | 3.556 | -2.760 | -7.5 | 15.0 | -12.6 |
| H15 | 0.137 | 3.030 | -1.456 | 61.7 | 10.8 | 39.5 |
| H16 | -1.560 | 3.159 | -1.265 | -62.8 | 18.3 | 49.8 |
| H17 | -1.639 | 0.796 | -0.377 | 0.8 | -13.2 | -7.8 |
| H18 | -0.572 | -1.585 | -1.972 | 9.9 | -9.0 | -6.1 |
| H19 | -2.276 | -1.148 | -1.833 | 22.4 | -7.0 | 16.1 |
| H20 | -1.575 | -3.043 | -0.242 | -0.2 | 25.8 | 4.9 |
| H21 | -2.187 | -1.584 | 0.661 | 21.9 | -9.2 | -17.5 |
| H22 | 0.796 | -2.343 | 0.059 | -26.7 | 7.0 | 19.5 |
| H23 | -0.076 | -2.541 | 1.608 | 1.8 | -4.9 | 10.2 |
| H24 | -0.397 | -0.018 | 1.639 | -10.8 | 4.0 | 19.7 |
| H25 | 1.178 | -0.077 | -0.877 | 17.0 | -1.3 | -6.2 |
| H26 | 0.653 | 1.432 | -0.086 | 5.1 | -16.4 | 11.9 |

## C(=C\[C@H]1C[C@H]1c1ccco1)/C1CCC1

Energy above the relaxed shape: 57.7 kcal/mol

| atom | x (Å) | y (Å) | z (Å) | Fx (kcal/mol/Å) | Fy (kcal/mol/Å) | Fz (kcal/mol/Å) |
| --- | --- | --- | --- | --- | --- | --- |
| C1 | 1.270 | 0.374 | 0.459 | 78.8 | 34.3 | 0.8 |
| C2 | 0.533 | -0.612 | 0.027 | -75.8 | -19.0 | 25.0 |
| C3 | 0.839 | -1.656 | -0.954 | 9.9 | 44.3 | -5.0 |
| C4 | 0.215 | -2.984 | -0.842 | 172.6 | -18.4 | -188.7 |
| C5 | -0.204 | -2.082 | -1.971 | 6.5 | -16.4 | -30.5 |
| C6 | -1.566 | -1.593 | -1.936 | 32.2 | 35.1 | -23.6 |
| C7 | -2.679 | -1.974 | -1.336 | -18.0 | -0.6 | 6.3 |
| C8 | -3.716 | -1.084 | -1.684 | 21.4 | -12.0 | 4.7 |
| C9 | -3.164 | -0.211 | -2.472 | 63.7 | 89.5 | -76.1 |
| O10 | -1.781 | -0.447 | -2.665 | -44.8 | -13.6 | 10.5 |
| C11 | 0.979 | 1.393 | 1.549 | -14.1 | -99.2 | -18.8 |
| C12 | 1.932 | 1.533 | 2.713 | 60.9 | 36.1 | -5.7 |
| C13 | 1.704 | 3.118 | 2.666 | -114.8 | -90.0 | 2.7 |
| C14 | 1.157 | 2.753 | 1.207 | 24.4 | 169.1 | -21.8 |
| H15 | 2.316 | 0.484 | 0.017 | -28.1 | -2.2 | 11.6 |
| H16 | -0.490 | -0.659 | 0.522 | 24.4 | -5.1 | -16.7 |
| H17 | 1.822 | -1.482 | -1.383 | 0.5 | -15.4 | 2.1 |
| H18 | 0.946 | -3.824 | -1.214 | -37.8 | 33.5 | 22.7 |
| H19 | -0.308 | -3.227 | -0.114 | -115.8 | -42.0 | 146.5 |
| H20 | 0.173 | -2.253 | -3.053 | -11.5 | 0.7 | 48.9 |
| H21 | -2.757 | -2.747 | -0.677 | -4.0 | -46.3 | 33.0 |
| H22 | -4.678 | -0.954 | -1.388 | -59.3 | -8.2 | 23.3 |
| H23 | -3.446 | 0.718 | -3.025 | -3.5 | -27.7 | 19.0 |
| H24 | -0.021 | 1.154 | 1.872 | -11.2 | 4.8 | 11.7 |
| H25 | 3.025 | 1.374 | 2.477 | -26.5 | -3.7 | -7.3 |
| H26 | 1.771 | 1.015 | 3.609 | -13.1 | -15.8 | 28.8 |
| H27 | 2.427 | 3.781 | 2.926 | 52.0 | 41.1 | 4.3 |
| H28 | 0.779 | 3.293 | 3.320 | 28.8 | 1.9 | -17.8 |
| H29 | 2.028 | 2.997 | 0.538 | -18.8 | -18.0 | 4.5 |
| H30 | 0.327 | 3.482 | 0.878 | 21.0 | -36.8 | 5.4 |

## CN(C)C/C(O)=C/S

Energy above the relaxed shape: 27.4 kcal/mol

| atom | x (Å) | y (Å) | z (Å) | Fx (kcal/mol/Å) | Fy (kcal/mol/Å) | Fz (kcal/mol/Å) |
| --- | --- | --- | --- | --- | --- | --- |
| C1 | -1.548 | -1.680 | -0.804 | 16.0 | -17.1 | 9.3 |
| N2 | -0.745 | -0.452 | -0.548 | -58.3 | -19.0 | -130.5 |
| C3 | 0.122 | -0.266 | -1.727 | 41.9 | -21.2 | 28.9 |
| C4 | -0.041 | -0.530 | 0.582 | 37.5 | 3.8 | 157.7 |
| C5 | 0.433 | 0.869 | 1.083 | 65.1 | -45.5 | -17.5 |
| O6 | -0.445 | 1.778 | 0.781 | -60.8 | 56.6 | -16.3 |
| C7 | 1.699 | 1.207 | 1.555 | -82.2 | -92.7 | -35.1 |
| S8 | 2.160 | 2.707 | 2.038 | 14.0 | 77.7 | 18.1 |
| H9 | -2.128 | -1.681 | -1.764 | 12.1 | 10.6 | 23.9 |
| H10 | -2.174 | -1.808 | 0.081 | -7.8 | -1.7 | -8.9 |
| H11 | -0.875 | -2.603 | -0.830 | -13.1 | 23.8 | -1.9 |
| H12 | 0.845 | -1.150 | -1.873 | -20.0 | 24.5 | 8.9 |
| H13 | 0.701 | 0.631 | -1.592 | 11.0 | 6.3 | 5.3 |
| H14 | -0.372 | -0.131 | -2.639 | -31.1 | -0.5 | -25.0 |
| H15 | 0.815 | -1.209 | 0.624 | 3.2 | -6.2 | -7.1 |
| H16 | -0.743 | -0.870 | 1.465 | 23.7 | 7.5 | -37.3 |
| H17 | -1.160 | 1.439 | 0.170 | 29.6 | -1.8 | 21.1 |
| H18 | 2.340 | 0.342 | 1.715 | 4.0 | 11.3 | 2.1 |
| H19 | 1.070 | 3.435 | 1.617 | 15.2 | -16.4 | 4.3 |

## CC(=O)N[C@H]1CCC=C[C@@H]1C

Energy above the relaxed shape: 8.3 kcal/mol

| atom | x (Å) | y (Å) | z (Å) | Fx (kcal/mol/Å) | Fy (kcal/mol/Å) | Fz (kcal/mol/Å) |
| --- | --- | --- | --- | --- | --- | --- |
| C1 | -2.867 | -0.614 | 2.335 | 0.2 | 0.6 | 0.4 |
| C2 | -2.116 | -0.679 | 1.028 | -0.2 | -0.4 | -1.3 |
| O3 | -2.603 | -1.182 | 0.028 | 0.4 | 0.4 | 0.9 |
| N4 | -0.870 | -0.139 | 1.035 | 0.1 | -0.1 | 0.3 |
| C5 | -0.070 | -0.041 | -0.173 | -0.5 | 0.3 | 0.6 |
| C6 | -0.474 | 1.160 | -1.019 | 0.6 | -2.5 | 0.5 |
| C7 | 0.268 | 1.142 | -2.349 | 15.6 | -120.6 | 65.1 |
| C8 | 1.729 | 0.867 | -2.151 | 0.7 | -2.2 | 1.8 |
| C9 | 2.234 | 0.390 | -1.011 | 0.5 | 0.1 | -1.1 |
| C10 | 1.411 | 0.010 | 0.190 | -0.6 | 0.0 | 0.3 |
| C11 | 1.897 | -1.315 | 0.770 | 0.5 | -0.1 | 0.0 |
| H12 | -3.667 | 0.118 | 2.238 | 0.0 | -0.1 | 0.1 |
| H13 | -3.322 | -1.582 | 2.522 | 0.0 | -0.2 | 0.1 |
| H14 | -2.235 | -0.339 | 3.178 | -0.3 | -0.1 | -0.4 |
| H15 | -0.555 | 0.336 | 1.863 | 0.0 | -0.2 | -0.1 |
| H16 | -0.266 | -0.950 | -0.747 | 0.0 | 0.3 | 0.0 |
| H17 | -1.552 | 1.141 | -1.174 | -0.1 | 0.0 | -0.1 |
| H18 | -0.227 | 2.073 | -0.469 | 0.1 | 0.4 | 0.0 |
| H19 | 0.154 | 1.980 | -2.804 | -16.9 | 126.6 | -68.3 |
| H20 | -0.163 | 0.379 | -3.004 | 0.3 | -2.4 | 1.1 |
| H21 | 2.398 | 1.072 | -2.978 | 0.0 | 0.2 | 0.1 |
| H22 | 3.303 | 0.228 | -0.929 | 0.1 | 0.2 | 0.1 |
| H23 | 1.544 | 0.789 | 0.955 | 0.0 | -0.1 | -0.1 |
| H24 | 2.942 | -1.246 | 1.070 | 0.0 | 0.1 | 0.1 |
| H25 | 1.814 | -2.105 | 0.022 | -0.2 | -0.1 | -0.1 |
| H26 | 1.310 | -1.607 | 1.639 | 0.0 | 0.0 | 0.0 |

## O=C(Cc1ccncc1)[C@H]1CO1

Energy above the relaxed shape: 6.2 kcal/mol

| atom | x (Å) | y (Å) | z (Å) | Fx (kcal/mol/Å) | Fy (kcal/mol/Å) | Fz (kcal/mol/Å) |
| --- | --- | --- | --- | --- | --- | --- |
| O1 | 0.823 | -0.269 | 2.862 | 0.0 | 0.6 | 0.4 |
| C2 | 0.051 | -0.540 | 1.970 | 1.2 | -1.1 | -0.9 |
| C3 | 0.454 | -1.383 | 0.776 | 0.0 | -1.4 | 0.3 |
| C4 | 0.674 | -0.528 | -0.447 | 0.2 | 0.3 | 0.2 |
| C5 | -0.113 | -0.658 | -1.584 | 0.1 | -0.2 | -0.2 |
| C6 | 0.129 | 0.174 | -2.672 | -0.1 | -0.3 | 0.1 |
| N7 | 1.080 | 1.110 | -2.695 | 0.3 | 0.5 | 0.2 |
| C8 | 1.832 | 1.228 | -1.596 | 0.3 | 0.1 | -0.4 |
| C9 | 1.673 | 0.443 | -0.462 | -0.4 | -0.1 | 0.1 |
| C10 | -1.357 | -0.030 | 2.040 | -23.7 | -14.4 | -23.3 |
| C11 | -1.888 | 0.882 | 1.017 | -8.2 | -45.2 | 7.0 |
| O12 | -2.311 | -0.627 | 1.052 | 35.1 | 70.7 | 18.8 |
| H13 | 1.378 | -1.888 | 1.052 | -0.1 | 0.4 | -0.1 |
| H14 | -0.323 | -2.118 | 0.574 | 0.5 | 0.8 | 0.3 |
| H15 | -0.911 | -1.387 | -1.622 | -0.2 | 0.1 | 0.2 |
| H16 | -0.473 | 0.087 | -3.567 | 0.0 | 0.0 | -0.1 |
| H17 | 2.602 | 1.988 | -1.627 | -0.2 | -0.2 | 0.0 |
| H18 | 2.313 | 0.589 | 0.399 | 0.0 | 0.1 | -0.1 |
| H19 | -1.747 | 0.043 | 3.047 | 0.4 | 0.1 | 0.0 |
| H20 | -2.660 | 1.582 | 1.309 | -2.6 | -5.4 | -1.3 |
| H21 | -1.265 | 1.166 | 0.179 | -2.7 | -5.4 | -1.4 |

## CC#CC[C@H](O)[C@@H](O)C(F)F

Energy above the relaxed shape: 20.4 kcal/mol

| atom | x (Å) | y (Å) | z (Å) | Fx (kcal/mol/Å) | Fy (kcal/mol/Å) | Fz (kcal/mol/Å) |
| --- | --- | --- | --- | --- | --- | --- |
| C1 | 2.068 | 2.486 | -2.014 | 23.7 | 68.6 | -84.4 |
| C2 | 1.784 | 1.661 | -0.999 | -67.3 | -200.7 | 246.9 |
| C3 | 1.520 | 0.842 | 0.013 | 40.7 | 121.1 | -149.2 |
| C4 | 1.168 | -0.048 | 1.116 | -0.8 | 0.2 | -0.7 |
| C5 | -0.346 | -0.238 | 1.242 | -1.0 | 0.3 | 0.3 |
| O6 | -0.663 | -0.974 | 2.407 | 0.3 | -0.2 | 0.2 |
| C7 | -0.925 | -0.928 | 0.018 | -0.7 | -0.8 | -0.3 |
| O8 | -0.435 | -2.257 | 0.036 | 0.0 | 0.4 | 0.4 |
| C9 | -2.437 | -0.946 | 0.065 | 0.0 | 0.0 | 0.1 |
| F10 | -2.911 | 0.310 | -0.112 | 0.0 | 0.1 | 0.0 |
| F11 | -2.897 | -1.703 | -0.976 | 0.0 | 0.0 | -0.2 |
| H12 | 1.241 | 2.525 | -2.721 | 0.4 | 3.4 | -4.8 |
| H13 | 2.251 | 3.495 | -1.651 | 1.4 | 4.7 | -3.6 |
| H14 | 2.955 | 2.151 | -2.548 | 2.1 | 2.8 | -4.7 |
| H15 | 1.636 | -1.024 | 0.977 | 0.3 | -0.3 | -0.2 |
| H16 | 1.529 | 0.359 | 2.060 | 0.3 | 0.4 | 0.6 |
| H17 | -0.820 | 0.736 | 1.352 | 0.3 | -0.1 | -0.2 |
| H18 | -0.401 | -1.885 | 2.239 | -0.1 | 0.0 | 0.0 |
| H19 | -0.623 | -0.398 | -0.889 | 0.4 | 0.3 | 0.0 |
| H20 | -0.829 | -2.735 | -0.697 | 0.0 | -0.1 | -0.3 |
| H21 | -2.844 | -1.353 | 0.987 | 0.0 | -0.1 | 0.1 |